**Reaction enthalpies from bond strengths (calculated, gas phase, 298.15 K, bond dissociation enthalpies in kJ/mol, machine-learned potential, ±1.7 kJ/mol)**

COC(C)=N + [H][H] (hydrogen) → CO (methanol) + CC=N; broken O-C in COC(C)=N 411, H-H in [H][H] (hydrogen) 435; formed O-H in CO (methanol) 438, C-H in CC=N 397; ΔH 846 - 835 = 11 kJ/mol